Geometry, computed (isolated molecules, Å, at the energy minimum):

32
C12H18N2
H 2.247 -0.150 -1.904
H 2.355 -1.250 0.759
H -0.985 1.578 -0.969
N -0.727 0.415 -3.505
C -0.485 0.900 2.562
C -1.284 0.463 3.609
C 0.960 0.382 0.544
C -1.514 -0.899 3.747
H -2.568 0.514 -2.542
H -2.126 -1.291 4.545
C -1.587 0.068 -2.378
H -1.699 0.149 -0.228
H -1.721 -1.017 -2.393
C -0.931 -1.757 2.823
C 2.368 -0.161 0.795
N -0.160 -1.349 1.814
H 1.000 1.476 0.536
H -1.717 1.170 4.303
H -0.689 1.424 -3.592
H 1.242 0.227 -4.147
H -1.088 -2.826 2.895
C 0.379 -0.077 -0.802
C -1.027 0.484 -1.021
H -0.284 1.953 2.419
H 0.568 -1.188 -3.355
H 2.722 0.140 1.781
C 0.624 -0.097 -3.309
H 0.308 -1.170 -0.766
C 1.263 0.313 -1.984
H 1.415 1.399 -1.978
H 3.077 0.208 0.057
C 0.063 -0.034 1.684

Structure: C[C@H](c1ccccn1)C1CCNCC1

19
C9H9N
H -0.039 2.242 -1.204
C 0.391 -0.821 2.009
C -0.553 1.398 2.322
C -0.216 0.515 0.054
H -1.056 2.490 0.215
N -0.900 2.239 3.039
H 1.054 -2.498 -0.845
H 0.448 -0.910 3.083
H 0.723 0.442 -2.622
H -0.897 -0.231 -2.588
C 0.723 -1.696 -0.199
C 0.216 -0.534 -0.772
C -0.771 1.771 -0.548
C -0.119 0.350 1.442
H -1.650 1.550 -1.154
C 0.813 -1.846 1.182
H 1.209 -2.757 1.606
C 0.130 -0.401 -2.265
H 0.495 -1.302 -2.753

Structure: Cc1cccc(C#N)c1C

7
C3H2FN
C 0.172 -0.085 1.414
C -0.457 0.087 -0.881
H 1.539 -0.139 -0.262
F -0.167 0.122 -2.175
C 0.503 -0.051 0.029
N -0.079 -0.114 2.544
H -1.511 0.181 -0.670

Structure: N#C/C=C/F

22
C8H9NO3S
H 2.745 -2.349 -1.595
S 1.694 -1.215 1.664
O -2.166 0.919 1.920
C -0.987 0.255 1.900
H 0.409 -1.190 -1.721
C 0.966 -1.308 -0.805
C -0.265 2.196 -0.883
C 2.743 -1.957 0.527
H -2.527 0.288 -0.134
H -2.286 1.179 2.840
C -1.547 -0.018 -0.489
H 3.680 -2.366 0.864
H -0.116 2.951 -1.647
C 0.540 -0.871 0.424
H -0.785 2.621 -0.024
O -0.299 0.116 2.885
C -1.055 1.055 -1.457
O -1.346 0.970 -2.627
H -1.657 -0.953 -1.033
H 0.701 1.830 -0.531
N -0.681 -0.216 0.660
C 2.239 -1.937 -0.737

Structure: CC(=O)CN(C(=O)O)c1cccs1

27
C12H11F3O
H 0.472 2.195 0.627
H 0.375 1.511 2.999
C 1.250 0.716 -1.511
H 1.472 1.783 -1.590
C 0.717 0.816 2.247
H -4.283 0.577 -3.074
C 1.229 0.311 -0.065
C 1.619 -0.969 0.321
C 0.777 1.197 0.914
C -3.225 0.747 -2.921
F -0.245 -1.312 4.339
H 1.973 -1.665 -0.428
C -1.122 -0.122 -1.721
O -2.366 0.087 -3.852
C -0.033 0.437 -2.247
H 1.874 -2.355 1.942
C 0.996 -0.891 4.046
C 1.111 -0.467 2.614
C 1.562 -1.363 1.652
H -2.829 -1.326 -2.356
H 2.065 0.201 -2.024
F 1.825 -1.897 4.343
H -2.925 1.756 -2.666
F 1.268 0.112 4.888
C -2.358 -0.360 -2.499
H -0.055 0.715 -3.295
H -1.144 -0.432 -0.683

Structure: FC(F)(F)c1ccc(C/C=C/[C@H]2CO2)cc1

27
C12H11F3O
C -1.238 -1.406 1.390
H 0.648 3.110 -0.333
C -0.554 -2.571 1.723
F -2.049 -3.085 3.464
C -0.028 4.555 -1.823
C 0.738 -2.780 1.260
H 0.473 5.382 -1.337
C 0.676 -0.644 0.123
C -1.241 -3.621 2.542
H 1.577 1.276 -0.099
H 1.267 -3.685 1.521
H -0.676 2.168 -2.984
H 2.292 0.026 -1.092
C 0.485 0.820 -1.889
H -1.160 0.450 0.326
F -2.004 -4.422 1.781
C 1.341 0.416 -0.725
H 0.275 0.033 -2.604
C -0.056 2.022 -2.108
C -0.625 -0.452 0.592
O -1.115 3.991 -1.096
H -0.195 4.656 -2.889
H -2.242 -1.246 1.756
F -0.372 -4.410 3.183
C 1.346 -1.816 0.464
C 0.084 3.211 -1.251
H 2.354 -1.978 0.106

Structure: FC(F)(F)c1ccc(C/C=C\[C@H]2CO2)cc1